Bond dissociation enthalpies (computed, isolated molecules, 298.15 K, some bonds left out, machine-learned potential, ±0.6 kcal/mol)

CS(=O)(=O)C1CCCC(C(N)=O)O1:

| bond | radicals formed | bond dissociation enthalpy (kcal/mol) |
| --- | --- | --- |
| N-H | CS(=O)(=O)C1CCCC(C([NH])=O)O1 + [H] | 115.7 |
| C-H | [CH2]S(=O)(=O)C1CCCC(C(N)=O)O1 + [H] | 105.1 |
| C-N | CS(=O)(=O)C1CCCC([C]=O)O1 + [NH2] | 101.8 |
| C-H | CS(=O)(=O)C1CC[CH]C(C(N)=O)O1 + [H] | 100.8 |
| C-H | CS(=O)(=O)C1C[CH]CC(C(N)=O)O1 + [H] | 99.6 |
| C-H | CS(=O)(=O)C1[CH]CCC(C(N)=O)O1 + [H] | 98.3 |
| C-H | CS(=O)(=O)[C]1CCCC(C(N)=O)O1 + [H] | 95.3 |
| C-H | CS(=O)(=O)C1CCC[C](C(N)=O)O1 + [H] | 90.6 |
| C-C | CS(=O)(=O)C1CCC[CH]O1 + N[C]=O | 86.4 |
| C-S | [CH3] + NC(=O)C1CCCC([S](=O)=O)O1 | 70.8 |
| C-S | C[S](=O)=O + NC(=O)C1CCC[CH]O1 | 67.5 |

CS(=O)(=O)C1CCCC(CN)O1:

| bond | radicals formed | bond dissociation enthalpy (kcal/mol) |
| --- | --- | --- |
| C-H | [CH2]S(=O)(=O)C1CCCC(CN)O1 + [H] | 104.9 |
| N-H | CS(=O)(=O)C1CCCC(C[NH])O1 + [H] | 101.5 |
| C-H | CS(=O)(=O)C1CC[CH]C(CN)O1 + [H] | 100.6 |
| C-H | CS(=O)(=O)C1C[CH]CC(CN)O1 + [H] | 99.7 |
| C-H | CS(=O)(=O)C1CCC[C](CN)O1 + [H] | 97.3 |
| C-H | CS(=O)(=O)[C]1CCCC(CN)O1 + [H] | 95.0 |
| C-H | CS(=O)(=O)C1CCCC([CH]N)O1 + [H] | 92.5 |
| C-N | [CH2]C1CCCC(S(C)(=O)=O)O1 + [NH2] | 87.8 |
| C-C | CS(=O)(=O)C1CCC[CH]O1 + [CH2]N | 83.2 |
| C-S | [CH3] + NCC1CCCC([S](=O)=O)O1 | 70.8 |
| C-S | C[S](=O)=O + NCC1CCC[CH]O1 | 68.5 |

CS(=O)(=O)C1CCCC(CO)O1:

| bond | radicals formed | bond dissociation enthalpy (kcal/mol) |
| --- | --- | --- |
| O-H | CS(=O)(=O)C1CCCC(C[O])O1 + [H] | 106.5 |
| C-H | [CH2]S(=O)(=O)C1CCCC(CO)O1 + [H] | 105.2 |
| C-H | CS(=O)(=O)C1CC[CH]C(CO)O1 + [H] | 100.5 |
| C-H | CS(=O)(=O)C1C[CH]CC(CO)O1 + [H] | 99.8 |
| C-H | CS(=O)(=O)C1CCC[C](CO)O1 + [H] | 96.9 |
| C-O | [CH2]C1CCCC(S(C)(=O)=O)O1 + [OH] | 96.1 |
| C-H | CS(=O)(=O)C1CCCC([CH]O)O1 + [H] | 95.7 |
| C-H | CS(=O)(=O)[C]1CCCC(CO)O1 + [H] | 95.0 |
| C-C | CS(=O)(=O)C1CCC[CH]O1 + [CH2]O | 87.2 |
| C-S | [CH3] + O=[S](=O)C1CCCC(CO)O1 | 70.5 |
| C-S | C[S](=O)=O + OCC1CCC[CH]O1 | 67.9 |

CS(=O)(=O)C1CCCC(Cc2ccccc2)O1:

| bond | radicals formed | bond dissociation enthalpy (kcal/mol) |
| --- | --- | --- |
| C-H | CS(=O)(=O)C1CCCC(Cc2[c]cccc2)O1 + [H] | 112.9 |
| C-H | CS(=O)(=O)C1CCCC(Cc2cc[c]cc2)O1 + [H] | 112.9 |
| C-H | CS(=O)(=O)C1CCCC(Cc2c[c]ccc2)O1 + [H] | 112.5 |
| C-C | [CH2]C1CCCC(S(C)(=O)=O)O1 + [c]1ccccc1 | 105.8 |
| C-H | [CH2]S(=O)(=O)C1CCCC(Cc2ccccc2)O1 + [H] | 104.7 |
| C-H | CS(=O)(=O)C1CC[CH]C(Cc2ccccc2)O1 + [H] | 101.1 |
| C-H | CS(=O)(=O)C1C[CH]CC(Cc2ccccc2)O1 + [H] | 99.7 |
| C-H | CS(=O)(=O)C1CCC[C](Cc2ccccc2)O1 + [H] | 95.5 |
| C-H | CS(=O)(=O)[C]1CCCC(Cc2ccccc2)O1 + [H] | 95.4 |
| C-H | CS(=O)(=O)C1CCCC([CH]c2ccccc2)O1 + [H] | 90.9 |
| C-C | CS(=O)(=O)C1CCC[CH]O1 + [CH2]c1ccccc1 | 79.3 |
| C-S | [CH3] + O=[S](=O)C1CCCC(Cc2ccccc2)O1 | 71.3 |
| C-S | C[S](=O)=O + [CH]1CCCC(Cc2ccccc2)O1 | 69.7 |